Computed reaction enthalpies from bond strengths (isolated molecules, 298.15 K, bond dissociation enthalpies in kJ/mol, machine-learned potential, ±1.8 kJ/mol)

NCC(=O)CC=O + hydrogen, [H][H] → methylamine, CN + O=CCC=O; broken C-C in NCC(=O)CC=O 326.2, H-H in hydrogen, [H][H] 435.4; formed C-H in methylamine, CN 387.8, C-H in O=CCC=O 372.6; ΔH 761.6 - 760.4 = 1.2 kJ/mol